# Conformers, computed (isolated molecules, atoms numbered as in the SMILES, hydrogens last, from a machine-learned potential, ±0.4 kJ/mol)

## C[S@](=O)C/C=C\Cc1ccccc1

conformer: shape, relative energy (kJ/mol)
- 1: C1-S2-C4-C5 -177°; S2-C4-C5-C6 -96°; C5-C6-C7-C8 132°; C6-C7-C8-C9 100°, 0.00
- 2: C1-S2-C4-C5 61°; S2-C4-C5-C6 -127°; C5-C6-C7-C8 76°; C6-C7-C8-C9 -126°, 0.77
- 3: C1-S2-C4-C5 -62°; S2-C4-C5-C6 -83°; C5-C6-C7-C8 125°; C6-C7-C8-C9 92°, 3.06
- 4: C1-S2-C4-C5 -69°; S2-C4-C5-C6 127°; C5-C6-C7-C8 -78°; C6-C7-C8-C9 -52°, 3.24
- 5: C1-S2-C4-C5 -73°; S2-C4-C5-C6 118°; C5-C6-C7-C8 -126°; C6-C7-C8-C9 -72°, 4.71

## CN(C)[C@H]1CC[C@](NC(=O)CN)(S(N)(=O)=O)[C@H](O)C1

- 1: C1-N2-C4-C5 -67°; C6-C7-N8-C9 164°; C7-N8-C9-O10 -15°; N8-C9-C11-N12 -19°; C9-C11-N12-H34 158°; hydrogen bond N8-H···N12 2.09 Å; hydrogen bond N14-H···O18 2.26 Å; hydrogen bond O18-H···O10 1.89 Å, 0.00
- 2: C1-N2-C4-C5 69°; C6-C7-N8-C9 164°; C7-N8-C9-O10 5°; N8-C9-C11-N12 16°; C9-C11-N12-H34 86°; hydrogen bond N8-H···N12 2.12 Å; hydrogen bond N14-H···O18 2.16 Å; hydrogen bond O18-H···O16 2.08 Å, 7.52
- 3: C1-N2-C4-C5 173°; C6-C7-N8-C9 165°; C7-N8-C9-O10 -15°; N8-C9-C11-N12 170°; C9-C11-N12-H34 55°; hydrogen bond N14-H···O18 2.27 Å; hydrogen bond O18-H···O10 1.92 Å, 8.75
- 4: C1-N2-C4-C5 161°; C6-C7-N8-C9 160°; C7-N8-C9-O10 -7°; N8-C9-C11-N12 148°; C9-C11-N12-H34 41°; hydrogen bond N14-H···O18 2.15 Å; hydrogen bond O18-H···O10 1.83 Å, 10.01
- 5: C1-N2-C4-C5 161°; C6-C7-N8-C9 161°; C7-N8-C9-O10 -30°; N8-C9-C11-N12 -84°; C9-C11-N12-H34 60°; N2 on C4 equatorial; N8 on C7 axial; S13 on C7 equatorial; O18 on C17 axial; hydrogen bond N14-H···O18 2.18 Å, 13.89

## CN(C)[C@H]1CC[C@@](NC(=O)CN)(S(N)(=O)=O)[C@H](O)C1

- 1: C1-N2-C4-C5 -74°; C6-C7-N8-C9 170°; C7-N8-C9-O10 18°; N8-C9-C11-N12 24°; C9-C11-N12-H34 77°; N2 on C4 equatorial; N8 on C7 equatorial; S13 on C7 axial; O18 on C17 axial; hydrogen bond N8-H···N12 2.10 Å; hydrogen bond N14-H···O10 2.06 Å, 0.00
- 2: C1-N2-C4-C5 161°; C6-C7-N8-C9 38°; C7-N8-C9-O10 -2°; N8-C9-C11-N12 12°; C9-C11-N12-H34 87°; hydrogen bond O18-H···O15 2.06 Å, 8.04
- 3: C1-N2-C4-C5 71°; C6-C7-N8-C9 -163°; C7-N8-C9-O10 17°; N8-C9-C11-N12 -12°; C9-C11-N12-H34 152°; hydrogen bond N8-H···N12 2.09 Å; hydrogen bond O18-H···O10 1.81 Å, 14.13
- 4: C1-N2-C4-C5 -52°; C6-C7-N8-C9 -177°; C7-N8-C9-O10 11°; N8-C9-C11-N12 18°; C9-C11-N12-H34 -158°; hydrogen bond N8-H···N12 2.10 Å; hydrogen bond N14-H···O10 2.18 Å; hydrogen bond O18-H···O10 2.08 Å, 14.25
- 5: C1-N2-C4-C5 -73°; C6-C7-N8-C9 -50°; C7-N8-C9-O10 0°; N8-C9-C11-N12 15°; C9-C11-N12-H34 -152°; N2 on C4 equatorial; N8 on C7 equatorial; S13 on C7 axial; O18 on C17 axial; hydrogen bond N8-H···N12 2.09 Å; hydrogen bond N8-H···O15 2.25 Å; hydrogen bond O18-H···O10 1.90 Å, 16.70

## CN(C)[C@H]1CC[C@@](NC(=O)CN)(S(N)(=O)=O)[C@@H](O)C1

- 1: C1-N2-C4-C5 71°; C6-C7-N8-C9 -158°; C7-N8-C9-O10 3°; N8-C9-C11-N12 161°; C9-C11-N12-H34 -69°; hydrogen bond N14-H···O18 2.17 Å; hydrogen bond O18-H···O10 1.84 Å, 0.00
- 2: C1-N2-C4-C5 57°; C6-C7-N8-C9 162°; C7-N8-C9-O10 2°; N8-C9-C11-N12 18°; C9-C11-N12-H34 -154°; N2 on C4 equatorial; N8 on C7 equatorial; S13 on C7 axial; O18 on C17 equatorial; hydrogen bond N8-H···N12 2.08 Å; hydrogen bond N14-H···O10 1.94 Å, 2.65
- 3: C1-N2-C4-C5 -169°; C6-C7-N8-C9 -161°; C7-N8-C9-O10 8°; N8-C9-C11-N12 162°; C9-C11-N12-H34 28°; hydrogen bond O18-H···O10 1.94 Å, 9.01
- 4: C1-N2-C4-C5 -73°; C6-C7-N8-C9 -59°; C7-N8-C9-O10 -8°; N8-C9-C11-N12 -169°; C9-C11-N12-H34 -50°; N2 on C4 equatorial; N8 on C7 equatorial; S13 on C7 axial; O18 on C17 equatorial, 9.37
- 5: C1-N2-C4-C5 173°; C6-C7-N8-C9 68°; C7-N8-C9-O10 -11°; N8-C9-C11-N12 164°; C9-C11-N12-H34 51°; hydrogen bond N14-H···O10 2.07 Å; hydrogen bond O18-H···O15 1.89 Å, 14.02

## O=C(O)[C@H](NCCl)[C@H]1CO1

- 1: O1-C2-O3-H11 178°; O1-C2-C4-N5 -12°; C2-C4-N5-C6 159°; C4-N5-C6-Cl7 -59°; C2-C4-C8-C9 -133°; hydrogen bond O3-H···O10 1.90 Å, 0.00
- 2: O1-C2-O3-H11 0°; O1-C2-C4-N5 163°; C2-C4-N5-C6 151°; C4-N5-C6-Cl7 -64°; C2-C4-C8-C9 96°, 5.87
- 3: O1-C2-O3-H11 -1°; O1-C2-C4-N5 126°; C2-C4-N5-C6 83°; C4-N5-C6-Cl7 59°; C2-C4-C8-C9 85°; hydrogen bond N5-H···O10 2.13 Å, 8.35
- 4: O1-C2-O3-H11 0°; O1-C2-C4-N5 -118°; C2-C4-N5-C6 159°; C4-N5-C6-Cl7 71°; C2-C4-C8-C9 -132°, 15.39
- 5: O1-C2-O3-H11 179°; O1-C2-C4-N5 -164°; C2-C4-N5-C6 86°; C4-N5-C6-Cl7 -175°; C2-C4-C8-C9 87°; hydrogen bond O3-H···N5 1.96 Å; hydrogen bond N5-H···O10 2.21 Å, 19.10

## O=C(O)[C@H](NCCl)[C@@H]1CO1

- 1: O1-C2-O3-H11 -1°; O1-C2-C4-N5 -10°; C2-C4-N5-C6 154°; C4-N5-C6-Cl7 -64°; C2-C4-C8-C9 -94°, 0.00
- 2: O1-C2-O3-H11 0°; O1-C2-C4-N5 5°; C2-C4-N5-C6 65°; C4-N5-C6-Cl7 58°; C2-C4-C8-C9 -102°, 5.72
- 3: O1-C2-O3-H11 2°; O1-C2-C4-N5 -152°; C2-C4-N5-C6 85°; C4-N5-C6-Cl7 -61°; C2-C4-C8-C9 155°, 8.07
- 4: O1-C2-O3-H11 179°; O1-C2-C4-N5 -160°; C2-C4-N5-C6 80°; C4-N5-C6-Cl7 63°; C2-C4-C8-C9 -100°; hydrogen bond O3-H···N5 2.01 Å, 9.01
- 5: O1-C2-O3-H11 1°; O1-C2-C4-N5 23°; C2-C4-N5-C6 -168°; C4-N5-C6-Cl7 80°; C2-C4-C8-C9 -87°, 11.91